## Proton affinities of NC(=O)c1ccc([N+](=O)[O-])nn1, calculated (isolated molecules, 298.15 K, from a machine-learned potential, ±0.5 kcal/mol)

ion formed,atom,proton affinity (kcal/mol)
NC(=O)c1ccc([N+](=O)[O-])n[nH+]1,N,201.6
NC(=O)c1ccc([N+](=O)[O-])[nH+]n1,N,201.2
NC(=[OH+])c1ccc([N+](=O)[O-])nn1,O,196.9